Computed positions (Å), relaxed molecules. Atoms in the order of the SMILES, hydrogens last

# NC[C@H]1CC[C@@H]1CCO

| atom | x (Å) | y (Å) | z (Å) |
| --- | --- | --- | --- |
| N1 | -1.460 | -1.944 | -0.090 |
| C2 | -0.085 | -1.826 | -0.589 |
| C3 | 0.683 | -0.736 | 0.121 |
| C4 | 2.164 | -0.594 | -0.293 |
| C5 | 2.007 | 0.935 | -0.203 |
| C6 | 0.474 | 0.756 | -0.279 |
| C7 | -0.354 | 1.714 | 0.559 |
| C8 | -1.863 | 1.601 | 0.409 |
| O9 | -2.411 | 0.465 | 1.038 |
| H10 | -2.008 | -2.546 | -0.691 |
| H11 | -1.456 | -2.376 | 0.825 |
| H12 | -0.135 | -1.584 | -1.653 |
| H13 | 0.474 | -2.765 | -0.502 |
| H14 | 0.593 | -0.847 | 1.205 |
| H15 | 2.914 | -1.071 | 0.333 |
| H16 | 2.307 | -0.921 | -1.324 |
| H17 | 2.484 | 1.546 | -0.966 |
| H18 | 2.296 | 1.306 | 0.781 |
| H19 | 0.146 | 0.797 | -1.323 |
| H20 | -0.097 | 1.593 | 1.615 |
| H21 | -0.062 | 2.731 | 0.276 |
| H22 | -2.335 | 2.466 | 0.877 |
| H23 | -2.127 | 1.626 | -0.656 |
| H24 | -2.148 | -0.325 | 0.533 |

# O=C[C@H](O)[C@H](O)[SiH3]

| atom | x (Å) | y (Å) | z (Å) |
| --- | --- | --- | --- |
| O1 | 0.594 | 0.848 | -2.535 |
| C2 | 0.211 | 0.953 | -1.395 |
| C3 | 0.940 | 0.283 | -0.254 |
| O4 | 1.995 | -0.496 | -0.764 |
| C5 | 0.023 | -0.621 | 0.562 |
| O6 | -0.507 | -1.647 | -0.266 |
| Si7 | -1.440 | 0.203 | 1.438 |
| H8 | -0.676 | 1.553 | -1.141 |
| H9 | 1.326 | 1.079 | 0.398 |
| H10 | 2.049 | -0.287 | -1.708 |
| H11 | 0.656 | -1.055 | 1.346 |
| H12 | 0.246 | -2.067 | -0.696 |
| H13 | -0.927 | 1.343 | 2.225 |
| H14 | -2.063 | -0.783 | 2.333 |
| H15 | -2.428 | 0.692 | 0.458 |

# COC/C=C\C(=O)CC(N)=O

| atom | x (Å) | y (Å) | z (Å) |
| --- | --- | --- | --- |
| C1 | 1.141 | -2.472 | 3.168 |
| O2 | 1.818 | -1.641 | 2.254 |
| C3 | 0.914 | -1.009 | 1.376 |
| C4 | 1.718 | -0.169 | 0.441 |
| C5 | 1.255 | 0.616 | -0.541 |
| C6 | -0.179 | 0.774 | -0.842 |
| O7 | -1.033 | 0.171 | -0.208 |
| C8 | -0.504 | 1.753 | -1.949 |
| C9 | -1.849 | 1.685 | -2.659 |
| N10 | -2.888 | 1.207 | -1.940 |
| O11 | -1.949 | 2.109 | -3.795 |
| H12 | 0.582 | -3.257 | 2.648 |
| H13 | 0.444 | -1.897 | 3.783 |
| H14 | 1.891 | -2.930 | 3.807 |
| H15 | 0.194 | -0.394 | 1.928 |
| H16 | 0.324 | -1.748 | 0.821 |
| H17 | 2.788 | -0.227 | 0.603 |
| H18 | 1.955 | 1.173 | -1.149 |
| H19 | 0.262 | 1.711 | -2.720 |
| H20 | -0.426 | 2.753 | -1.508 |
| H21 | -2.697 | 0.698 | -1.092 |
| H22 | -3.761 | 1.096 | -2.423 |

# CC(=O)CC(=O)[C@H](O)CCl

| atom | x (Å) | y (Å) | z (Å) |
| --- | --- | --- | --- |
| C1 | 2.553 | -0.023 | 1.798 |
| C2 | 1.510 | -0.385 | 0.786 |
| O3 | 1.426 | -1.506 | 0.322 |
| C4 | 0.553 | 0.717 | 0.366 |
| C5 | -0.882 | 0.224 | 0.355 |
| O6 | -1.635 | 0.458 | 1.269 |
| C7 | -1.366 | -0.588 | -0.849 |
| O8 | -0.346 | -0.961 | -1.732 |
| C9 | -2.397 | 0.218 | -1.608 |
| Cl10 | -1.734 | 1.788 | -2.147 |
| H11 | 3.235 | -0.851 | 1.951 |
| H12 | 2.057 | 0.234 | 2.736 |
| H13 | 3.094 | 0.866 | 1.472 |
| H14 | 0.616 | 1.566 | 1.042 |
| H15 | 0.833 | 1.025 | -0.644 |
| H16 | -1.887 | -1.460 | -0.436 |
| H17 | 0.322 | -1.432 | -1.214 |
| H18 | -3.249 | 0.432 | -0.972 |
| H19 | -2.703 | -0.322 | -2.498 |